## Torsional energies of C[S@@](=O)c1ccc(N)[nH]1, calculated (isolated molecules, the rest relaxed at each angle, atoms numbered as in the SMILES, hydrogens last, from a machine-learned potential, ±0.4 kJ/mol)

{"c1_s2_c4_c5_angle_degrees": -165, "energy_kj_per_mol": 23.5}
{"c1_s2_c4_c5_angle_degrees": -150, "energy_kj_per_mol": 21.6}
{"c1_s2_c4_c5_angle_degrees": -135, "energy_kj_per_mol": 18.8}
{"c1_s2_c4_c5_angle_degrees": -120, "energy_kj_per_mol": 16.4}
{"c1_s2_c4_c5_angle_degrees": -105, "energy_kj_per_mol": 14.9}
{"c1_s2_c4_c5_angle_degrees": -90, "energy_kj_per_mol": 14.3}
{"c1_s2_c4_c5_angle_degrees": -75, "energy_kj_per_mol": 14.0}
{"c1_s2_c4_c5_angle_degrees": -60, "energy_kj_per_mol": 13.2}
{"c1_s2_c4_c5_angle_degrees": -45, "energy_kj_per_mol": 12.2}
{"c1_s2_c4_c5_angle_degrees": -30, "energy_kj_per_mol": 11.5}
{"c1_s2_c4_c5_angle_degrees": -15, "energy_kj_per_mol": 10.6}
{"c1_s2_c4_c5_angle_degrees": 0, "energy_kj_per_mol": 9.3}
{"c1_s2_c4_c5_angle_degrees": 15, "energy_kj_per_mol": 7.5}
{"c1_s2_c4_c5_angle_degrees": 30, "energy_kj_per_mol": 5.3}
{"c1_s2_c4_c5_angle_degrees": 45, "energy_kj_per_mol": 3.2}
{"c1_s2_c4_c5_angle_degrees": 60, "energy_kj_per_mol": 1.6}
{"c1_s2_c4_c5_angle_degrees": 75, "energy_kj_per_mol": 0.4}
{"c1_s2_c4_c5_angle_degrees": 90, "energy_kj_per_mol": 0.0}
{"c1_s2_c4_c5_angle_degrees": 105, "energy_kj_per_mol": 1.0}
{"c1_s2_c4_c5_angle_degrees": 120, "energy_kj_per_mol": 3.3}
{"c1_s2_c4_c5_angle_degrees": 135, "energy_kj_per_mol": 6.3}
{"c1_s2_c4_c5_angle_degrees": 150, "energy_kj_per_mol": 9.9}
{"c1_s2_c4_c5_angle_degrees": 165, "energy_kj_per_mol": 14.3}
{"c1_s2_c4_c5_angle_degrees": 180, "energy_kj_per_mol": 19.8}